Computed conformers (gas phase, atoms numbered as in the SMILES, hydrogens last, machine-learned potential, ±0.004 eV):

CSCNS(=O)(=O)c1cccc(Cl)c1:

conformer,shape,relative energy (eV)
1,C1-S2-C3-N4 -67°; S2-C3-N4-S5 164°; C3-N4-S5-O6 179°; N4-S5-C8-C9 89°,0.000
2,C1-S2-C3-N4 65°; S2-C3-N4-S5 -155°; C3-N4-S5-O6 -32°; N4-S5-C8-C9 -108°,0.041
3,C1-S2-C3-N4 -66°; S2-C3-N4-S5 161°; C3-N4-S5-O6 31°; N4-S5-C8-C9 111°,0.041
4,C1-S2-C3-N4 70°; S2-C3-N4-S5 87°; C3-N4-S5-O6 48°; N4-S5-C8-C9 -80°,0.045

CSCNS(=O)(=O)c1cccc(F)c1:

conformer,shape,relative energy (eV)
1,C1-S2-C3-N4 -68°; S2-C3-N4-S5 166°; C3-N4-S5-O6 -50°; N4-S5-C8-C9 -91°,0.000
2,C1-S2-C3-N4 67°; S2-C3-N4-S5 -153°; C3-N4-S5-O6 50°; N4-S5-C8-C9 -87°,0.003
3,C1-S2-C3-N4 -72°; S2-C3-N4-S5 131°; C3-N4-S5-O6 170°; N4-S5-C8-C9 96°,0.031
4,C1-S2-C3-N4 -66°; S2-C3-N4-S5 162°; C3-N4-S5-O6 164°; N4-S5-C8-C9 108°,0.042
5,C1-S2-C3-N4 -65°; S2-C3-N4-S5 166°; C3-N4-S5-O6 164°; N4-S5-C8-C9 110°,0.043

CSCNS(=O)(=O)c1cccc(N(C)C)c1:

conformer,shape,relative energy (eV)
1,C1-S2-C3-N4 -67°; S2-C3-N4-S5 166°; C3-N4-S5-O6 177°; N4-S5-C8-C9 84°; C11-C12-N13-C14 164°,0.000
2,C1-S2-C3-N4 66°; S2-C3-N4-S5 -165°; C3-N4-S5-O6 50°; N4-S5-C8-C9 88°; C11-C12-N13-C14 17°,0.001
3,C1-S2-C3-N4 -66°; S2-C3-N4-S5 157°; C3-N4-S5-O6 166°; N4-S5-C8-C9 109°; C11-C12-N13-C14 19°,0.046
4,C1-S2-C3-N4 66°; S2-C3-N4-S5 -156°; C3-N4-S5-O6 -164°; N4-S5-C8-C9 74°; C11-C12-N13-C14 -163°,0.047

CSCNS(=O)(=O)c1cccc(O)c1:

conformer,shape,relative energy (eV)
1,C1-S2-C3-N4 -67°; S2-C3-N4-S5 166°; C3-N4-S5-O6 178°; N4-S5-C8-C9 -88°; C11-C12-O13-H24 -178°,0.000
2,C1-S2-C3-N4 67°; S2-C3-N4-S5 -165°; C3-N4-S5-O6 51°; N4-S5-C8-C9 -84°; C11-C12-O13-H24 -179°,0.001
3,C1-S2-C3-N4 67°; S2-C3-N4-S5 -165°; C3-N4-S5-O6 50°; N4-S5-C8-C9 91°; C11-C12-O13-H24 2°,0.018
4,C1-S2-C3-N4 -66°; S2-C3-N4-S5 161°; C3-N4-S5-O6 164°; N4-S5-C8-C9 102°; C11-C12-O13-H24 178°,0.044